Calculated conformers of O=C(N[C@H]1COc2nocc21)[C@H]1N[C@@H]2NCCC[C@H]21 (isolated molecules, atoms numbered as in the SMILES, hydrogens last, ±0.1 kcal/mol):

conformer,shape,energy above the lowest (kcal/mol)
1,O1-C2-N3-C4 -1°; C2-N3-C4-C5 74°; O1-C2-C12-N13 4°; N13 on C14 equatorial; C12 on C19 equatorial,0.00
2,O1-C2-N3-C4 -8°; C2-N3-C4-C5 123°; O1-C2-C12-N13 11°; N13 on C14 equatorial; C12 on C19 equatorial,1.52
3,O1-C2-N3-C4 -1°; C2-N3-C4-C5 71°; O1-C2-C12-N13 -167°,1.75
4,O1-C2-N3-C4 -5°; C2-N3-C4-C5 -177°; O1-C2-C12-N13 -168°,2.81